# Conformers, calculated (isolated molecules, atoms numbered as in the SMILES, hydrogens last, from a machine-learned potential, ±0.1 kcal/mol)

## O=C(O[C@H]1C[C@@H]2CCCS[C@H]2[C@H](Br)C1)[C@@]12CCN[C@H]1CCOC2

conformer: shape | energy above the lowest (kcal/mol)
1: O1-C2-O3-C4 -1°; C2-O3-C4-C5 80°; O1-C2-C15-C16 -91°; hydrogen bond N18-H···O1 2.25 Å | 0.00
2: O1-C2-O3-C4 0°; C2-O3-C4-C5 79°; O1-C2-C15-C16 -89°; hydrogen bond N18-H···O1 2.25 Å | 0.62
3: O1-C2-O3-C4 -2°; C2-O3-C4-C5 -58°; O1-C2-C15-C16 -93°; hydrogen bond N18-H···O1 2.26 Å | 1.47
4: O1-C2-O3-C4 -1°; C2-O3-C4-C5 155°; O1-C2-C15-C16 78° | 3.30

## C=C[C@H](OC/C=C/C=O)c1ccc(C#N)cc1

1: C1-C2-C3-O4 0°; C2-C3-O4-C5 169°; C3-O4-C5-C6 176°; O4-C5-C6-C7 -2°; C6-C7-C8-O9 180° | 0.00
2: C1-C2-C3-O4 -122°; C2-C3-O4-C5 69°; C3-O4-C5-C6 178°; O4-C5-C6-C7 0°; C6-C7-C8-O9 180° | 0.03
3: C1-C2-C3-O4 -123°; C2-C3-O4-C5 163°; C3-O4-C5-C6 -81°; O4-C5-C6-C7 -5°; C6-C7-C8-O9 -178° | 0.31
4: C1-C2-C3-O4 -2°; C2-C3-O4-C5 151°; C3-O4-C5-C6 67°; O4-C5-C6-C7 -127°; C6-C7-C8-O9 -177° | 1.17
5: C1-C2-C3-O4 -125°; C2-C3-O4-C5 168°; C3-O4-C5-C6 174°; O4-C5-C6-C7 133°; C6-C7-C8-O9 -180° | 1.36

## CC(C)(C)/C=C\CO

1: C1-C2-C5-C6 -176°; C5-C6-C7-O8 114°; C6-C7-O8-H22 -52° | 0.00
2: C1-C2-C5-C6 -24°; C5-C6-C7-O8 -62°; C6-C7-O8-H22 -48° | 0.62
3: C1-C2-C5-C6 -2°; C5-C6-C7-O8 111°; C6-C7-O8-H22 -51° | 0.74
4: C1-C2-C5-C6 -51°; C5-C6-C7-O8 -152°; C6-C7-O8-H22 -176° | 0.91
5: C1-C2-C5-C6 13°; C5-C6-C7-O8 78°; C6-C7-O8-H22 171° | 1.56

## FC(F)/C(=C\c1cccc(Cl)n1)Oc1nn[nH]n1

1: F1-C2-C4-C5 -149°; C4-C5-C6-C7 173°; C2-C4-O13-C14 -83°; C4-O13-C14-N15 -19° | 0.00
2: F1-C2-C4-C5 94°; C4-C5-C6-C7 175°; C2-C4-O13-C14 -86°; C4-O13-C14-N15 170° | 0.43
3: F1-C2-C4-C5 -76°; C4-C5-C6-C7 175°; C2-C4-O13-C14 -62°; C4-O13-C14-N15 161° | 0.88
4: F1-C2-C4-C5 -168°; C4-C5-C6-C7 -171°; C2-C4-O13-C14 61°; C4-O13-C14-N15 26° | 1.02

## CCc1cnncc1/C=N\[C@H]1CCCNC1

1: C1-C2-C3-C4 -96°; C7-C8-C9-N10 63°; C9-N10-C11-C12 127°; N10 on C11 equatorial | 0.00
2: C1-C2-C3-C4 -89°; C7-C8-C9-N10 -73°; C9-N10-C11-C12 112°; N10 on C11 equatorial | 0.17
3: C1-C2-C3-C4 89°; C7-C8-C9-N10 63°; C9-N10-C11-C12 120°; N10 on C11 equatorial | 0.30
4: C1-C2-C3-C4 -99°; C7-C8-C9-N10 -98°; C9-N10-C11-C12 101°; N10 on C11 axial | 0.63

## CCO[C@]12CCN[C@]1(OC)S[C@H](C(=O)OC)CC2

1: C1-C2-O3-C4 170°; C2-O3-C4-C5 -79°; N7-C8-O9-C10 -56°; S11-C12-C13-O14 -114°; C12-C13-O15-C16 -179°; O3 on C4 axial; C5 on C4 equatorial; N7 on C8 equatorial; O9 on C8 axial; C13 on C12 equatorial | 0.00
2: C1-C2-O3-C4 170°; C2-O3-C4-C5 -78°; N7-C8-O9-C10 -57°; S11-C12-C13-O14 -15°; C12-C13-O15-C16 179°; O3 on C4 axial; C5 on C4 equatorial; N7 on C8 equatorial; O9 on C8 axial; C13 on C12 equatorial | 0.57
3: C1-C2-O3-C4 -167°; C2-O3-C4-C5 52°; N7-C8-O9-C10 -57°; S11-C12-C13-O14 -112°; C12-C13-O15-C16 -179°; O3 on C4 axial; C5 on C4 equatorial; N7 on C8 equatorial; O9 on C8 axial; C13 on C12 equatorial | 2.56